## Deprotonation enthalpies, computed (gas phase, 298.15 K, machine-learned potential, ±1.9 kJ/mol)

### OCC(O)C(O)B(O)O

ion formed: atom; deprotonation enthalpy (kJ/mol)
- [O-]B(O)C(O)C(O)CO: O; 1419.0
- [O-]C(B(O)O)C(O)CO: O; 1447.5
- [O-]C(CO)C(O)B(O)O: O; 1467.0

### CP(C)C1NC1CCl

- CP(C)C1[N-]C1CCl: N; 1543.5

### O=C(O)n1cnnc1

- O=C([O-])n1cnnc1: O; 1314.8

### CC(=O)CSCF

- CC(=O)[CH-]SCF: C; 1468.4
- [CH2-]C(=O)CSCF: C; 1495.1

### OB(O)OCCl

- [O-]B(O)OCCl: O; 1456.7